Calculated conformers (isolated molecules, atoms numbered as in the SMILES, hydrogens last, machine-learned potential, ±0.1 kcal/mol):

**C=C(/C=C/C=O)c1ccc(OC)cc1**

conformer  shape                                                                        ΔE (kcal/mol)
1          C1-C2-C3-C4 171°; C3-C4-C5-O6 -180°; C1-C2-C7-C8 130°; C9-C10-O11-C12 1°     0.00
2          C1-C2-C3-C4 35°; C3-C4-C5-O6 178°; C1-C2-C7-C8 31°; C9-C10-O11-C12 179°      1.60
3          C1-C2-C3-C4 -34°; C3-C4-C5-O6 -178°; C1-C2-C7-C8 147°; C9-C10-O11-C12 -179°  1.70
4          C1-C2-C3-C4 -171°; C3-C4-C5-O6 3°; C1-C2-C7-C8 51°; C9-C10-O11-C12 0°        1.81

**C=C(/C=C\C=O)c1ccc(OC)cc1**

conformer  shape                                                                       ΔE (kcal/mol)
1          C1-C2-C3-C4 50°; C3-C4-C5-O6 -172°; C1-C2-C7-C8 29°; C9-C10-O11-C12 179°    0.00
2          C1-C2-C3-C4 48°; C3-C4-C5-O6 -172°; C1-C2-C7-C8 31°; C9-C10-O11-C12 -1°     0.15
3          C1-C2-C3-C4 -157°; C3-C4-C5-O6 -173°; C1-C2-C7-C8 48°; C9-C10-O11-C12 178°  0.68
4          C1-C2-C3-C4 -158°; C3-C4-C5-O6 -175°; C1-C2-C7-C8 51°; C9-C10-O11-C12 2°    0.75

**CC[C@@H](O)C(=O)OCCO**

conformer  shape                                                                                                                                                       ΔE (kcal/mol)
1          C1-C2-C3-O4 -65°; C2-C3-O4-H17 121°; C2-C3-C5-O6 -118°; C3-C5-O7-C8 177°; C5-O7-C8-C9 74°; hydrogen bond O4-H···O6 2.06 Å; hydrogen bond O10-H···O6 1.94 Å  0.00
2          C1-C2-C3-O4 -66°; C2-C3-O4-H17 123°; C2-C3-C5-O6 -121°; C3-C5-O7-C8 -179°; C5-O7-C8-C9 177°; hydrogen bond O4-H···O6 2.05 Å                                 0.01
3          C1-C2-C3-O4 -64°; C2-C3-O4-H17 124°; C2-C3-C5-O6 -121°; C3-C5-O7-C8 180°; C5-O7-C8-C9 -90°; hydrogen bond O4-H···O6 2.05 Å                                  0.54
4          C1-C2-C3-O4 176°; C2-C3-O4-H17 88°; C2-C3-C5-O6 -89°; C3-C5-O7-C8 -176°; C5-O7-C8-C9 89°; hydrogen bond O4-H···O6 2.21 Å; hydrogen bond O10-H···O6 2.24 Å   1.01
5          C1-C2-C3-O4 165°; C2-C3-O4-H17 110°; C2-C3-C5-O6 -107°; C3-C5-O7-C8 -180°; C5-O7-C8-C9 178°; hydrogen bond O4-H···O6 2.05 Å                                 1.51

**CSc1ccc2c(C(N)=O)c[nH]c2c1**

conformer  shape                                                   ΔE (kcal/mol)
1          C1-S2-C3-C4 -65°; C6-C7-C8-N9 -15°; C7-C8-N9-H20 -170°  0.00
2          C1-S2-C3-C4 7°; C6-C7-C8-N9 168°; C7-C8-N9-H20 -171°    0.23
3          C1-S2-C3-C4 65°; C6-C7-C8-N9 168°; C7-C8-N9-H20 -27°    0.29
4          C1-S2-C3-C4 117°; C6-C7-C8-N9 15°; C7-C8-N9-H20 170°    0.43

**NC(=O)[C@@H]1CC(=O)N(C(F)(F)F)C1**

conformer  shape                                                     ΔE (kcal/mol)
1          H14-N1-C2-O3 -178°; N1-C2-C4-C5 -123°; C6-N8-C9-F10 179°  0.00
2          H14-N1-C2-O3 1°; N1-C2-C4-C5 75°; C6-N8-C9-F10 -60°       1.01
3          H14-N1-C2-O3 178°; N1-C2-C4-C5 -64°; C6-N8-C9-F10 64°     1.36
4          H14-N1-C2-O3 -3°; N1-C2-C4-C5 -170°; C6-N8-C9-F10 -176°   1.61

**CO[C@@]12[C@@H](Cl)[C@@H](C)[C@@]1(/C=C(\C=N\O)SC(C)C)[C@H]1CCCCC[C@@H]12**

conformer  shape                                                                                                 ΔE (kcal/mol)
1          C1-O2-C3-C4 96°; C6-C8-C9-C10 80°; C9-C10-C11-N12 -177°; C11-N12-O13-H35 -178°; C9-C10-S14-C15 -121°  0.00
2          C1-O2-C3-C4 97°; C6-C8-C9-C10 98°; C9-C10-C11-N12 -36°; C11-N12-O13-H35 179°; C9-C10-S14-C15 127°     1.48
3          C1-O2-C3-C4 97°; C6-C8-C9-C10 74°; C9-C10-C11-N12 29°; C11-N12-O13-H35 -180°; C9-C10-S14-C15 -105°    1.69
4          C1-O2-C3-C4 97°; C6-C8-C9-C10 87°; C9-C10-C11-N12 -14°; C11-N12-O13-H35 180°; C9-C10-S14-C15 97°      2.41
5          C1-O2-C3-C4 97°; C6-C8-C9-C10 83°; C9-C10-C11-N12 -2°; C11-N12-O13-H35 -180°; C9-C10-S14-C15 94°      2.43